Computed positions (Å) and forces (eV/Å, ±0.009), a distorted molecule. Atoms in the order of the SMILES, hydrogens last

**C=C(C)/C=C/[C@H]1C[C@H]1C=O**

Energy above the relaxed shape: 4.465 eV

atom x y z Fx Fy Fz
C1 -0.710 -2.964 -1.707 -2.899 -2.370 -1.288
C2 -0.858 -1.795 -1.170 -5.911 0.170 2.575
C3 -2.341 -1.448 -0.521 3.978 3.705 -6.086
C4 0.128 -0.927 -0.822 7.913 -3.353 -2.542
C5 0.220 0.155 -0.165 -6.595 0.311 1.098
C6 1.139 1.022 0.130 13.085 3.207 -0.782
C7 1.230 2.479 0.094 1.608 1.852 1.409
C8 1.609 1.904 1.474 -3.769 -0.945 -2.223
C9 0.558 1.629 2.444 4.319 0.123 -0.031
O10 -0.533 1.782 2.069 -5.330 0.308 0.227
H11 -1.597 -3.618 -1.933 0.906 0.784 0.529
H12 0.158 -3.341 -2.078 2.598 -0.711 -0.869
H13 -2.516 -0.407 -1.071 -0.307 -1.989 1.605
H14 -3.031 -2.129 -0.816 -1.956 -1.964 -0.761
H15 -2.209 -1.349 0.459 0.212 0.556 3.952
H16 1.293 -1.369 -1.146 -3.037 1.116 0.604
H17 -0.668 0.611 0.123 -2.608 0.177 0.607
H18 2.197 0.692 -0.329 -1.929 0.124 1.108
H19 0.257 2.887 0.130 -0.701 1.211 -0.136
H20 2.150 3.145 -0.272 -2.436 -1.945 0.023
H21 2.574 1.811 1.719 3.383 -0.424 0.709
H22 0.913 1.203 3.399 -0.526 0.061 0.271